Conformers (calculated, isolated molecules, atoms numbered as in the SMILES, hydrogens last, machine-learned potential, ±0.4 kJ/mol)

CC(=O)N(C(=O)c1nnns1)c1cc(S(C)(=O)=O)ncc1/C=N/O

conformer: shape | relative energy (kJ/mol)
1: C1-C2-N4-C5 164°; C2-N4-C5-O6 173°; N4-C5-C7-N8 -83°; C2-N4-C12-C13 -83°; C13-C14-S15-C16 -135°; hydrogen bond O24-H···N8 2.18 Å | 0.0
2: C1-C2-N4-C5 16°; C2-N4-C5-O6 13°; N4-C5-C7-N8 29°; C2-N4-C12-C13 -110°; C13-C14-S15-C16 -136° | 4.4
3: C1-C2-N4-C5 169°; C2-N4-C5-O6 155°; N4-C5-C7-N8 -52°; C2-N4-C12-C13 -65°; C13-C14-S15-C16 -131° | 9.0
4: C1-C2-N4-C5 -177°; C2-N4-C5-O6 -153°; N4-C5-C7-N8 54°; C2-N4-C12-C13 -103°; C13-C14-S15-C16 -132° | 9.7
5: C1-C2-N4-C5 167°; C2-N4-C5-O6 153°; N4-C5-C7-N8 -46°; C2-N4-C12-C13 110°; C13-C14-S15-C16 132° | 12.0

CC(=O)N(C(=O)c1nnns1)c1cc(S(C)(=O)=O)ncc1/C=N\O

1: C1-C2-N4-C5 1°; C2-N4-C5-O6 6°; N4-C5-C7-N8 6°; C2-N4-C12-C13 -108°; C13-C14-S15-C16 -126° | 0.0
2: C1-C2-N4-C5 -14°; C2-N4-C5-O6 -13°; N4-C5-C7-N8 -27°; C2-N4-C12-C13 -64°; C13-C14-S15-C16 -129° | 0.3
3: C1-C2-N4-C5 15°; C2-N4-C5-O6 13°; N4-C5-C7-N8 25°; C2-N4-C12-C13 62°; C13-C14-S15-C16 -176° | 6.8
4: C1-C2-N4-C5 -153°; C2-N4-C5-O6 -156°; N4-C5-C7-N8 43°; C2-N4-C12-C13 -135°; C13-C14-S15-C16 -128° | 8.4

CC(=O)N(C(C)=O)c1cccc(/C=N\O)c1C

1: C1-C2-N4-C5 -179°; C2-N4-C5-C6 9°; C2-N4-C8-C9 -96°; C11-C12-C13-N14 122°; C13-N14-O15-H28 -178° | 0.0
2: C1-C2-N4-C5 -3°; C2-N4-C5-C6 -172°; C2-N4-C8-C9 -101°; C11-C12-C13-N14 -42°; C13-N14-O15-H28 -177° | 2.2
3: C1-C2-N4-C5 173°; C2-N4-C5-C6 5°; C2-N4-C8-C9 -83°; C11-C12-C13-N14 36°; C13-N14-O15-H28 177° | 2.2
4: C1-C2-N4-C5 0°; C2-N4-C5-C6 -174°; C2-N4-C8-C9 -99°; C11-C12-C13-N14 122°; C13-N14-O15-H28 -177° | 3.4
5: C1-C2-N4-C5 6°; C2-N4-C5-C6 177°; C2-N4-C8-C9 93°; C11-C12-C13-N14 -34°; C13-N14-O15-H28 -176° | 4.3

CC(=O)N(C(C)C)[C@H](CO)c1ccccc1NO

1: C1-C2-N4-C5 2°; C2-N4-C5-C6 -103°; C2-N4-C8-C9 41°; N4-C8-C9-O10 154°; C8-C9-O10-H32 156°; hydrogen bond N17-H···O10 2.03 Å | 0.0
2: C1-C2-N4-C5 24°; C2-N4-C5-C6 -74°; C2-N4-C8-C9 -91°; N4-C8-C9-O10 52°; C8-C9-O10-H32 29°; hydrogen bond O10-H···O3 2.06 Å | 2.7
3: C1-C2-N4-C5 -4°; C2-N4-C5-C6 -97°; C2-N4-C8-C9 33°; N4-C8-C9-O10 46°; C8-C9-O10-H32 -86°; hydrogen bond O10-H···O3 2.16 Å | 3.9
4: C1-C2-N4-C5 177°; C2-N4-C5-C6 -56°; C2-N4-C8-C9 -145°; N4-C8-C9-O10 161°; C8-C9-O10-H32 161°; hydrogen bond N17-H···O10 2.06 Å | 16.2
5: C1-C2-N4-C5 177°; C2-N4-C5-C6 -55°; C2-N4-C8-C9 -145°; N4-C8-C9-O10 160°; C8-C9-O10-H32 -100°; hydrogen bond N17-H···O10 2.09 Å | 23.2